Molecules relaxed and distorted: calculated positions (bohr); atoms in the order of the SMILES, hydrogens last

# O=C(O)/C=C(\C(F)F)C1CC1

Relaxed:
O1: at (2.828, -3.687, 3.713)
C2: at (3.113, -3.131, 1.519)
O3: at (5.089, -3.994, 0.156)
C4: at (1.505, -1.502, -0.076)
C5: at (-0.597, -0.288, 0.649)
C6: at (-1.667, -0.485, 3.280)
F7: at (-1.869, 1.882, 4.267)
F8: at (-4.061, -1.423, 3.118)
C9: at (-2.045, 1.424, -1.017)
C10: at (-1.480, 1.700, -3.785)
C11: at (-0.763, 3.782, -2.015)
H12: at (6.069, -5.033, 1.294)
H13: at (2.165, -1.311, -1.999)
H14: at (-0.583, -1.652, 4.560)
H15: at (-3.998, 1.657, -0.469)
H16: at (0.012, 0.566, -4.591)
H17: at (-3.082, 1.990, -5.010)
H18: at (1.212, 3.990, -1.551)
H19: at (-1.850, 5.507, -2.037)

0.3490 hartree higher:
O1: at (2.862, -4.147, 3.812)
C2: at (3.084, -3.276, 1.624)
O3: at (5.049, -3.951, -0.056)
C4: at (1.732, -1.320, 0.138)
C5: at (-0.561, -0.490, 0.739)
C6: at (-1.405, -0.773, 3.704)
F7: at (-1.710, 2.183, 4.125)
F8: at (-4.579, -1.125, 3.185)
C9: at (-2.240, 1.218, -1.243)
C10: at (-1.859, 1.751, -3.686)
C11: at (-0.778, 3.871, -1.992)
H12: at (6.025, -4.868, 1.444)
H13: at (2.248, -0.954, -1.802)
H14: at (-0.507, -2.079, 4.253)
H15: at (-4.100, 1.478, -0.734)
H16: at (0.310, 0.377, -4.572)
H17: at (-2.996, 1.953, -4.942)
H18: at (0.805, 3.740, -1.469)
H19: at (-1.756, 5.569, -1.880)

# NC(=O)CC(=O)CC1CC1

0.1015 hartree higher:
N1: at (-2.196, -4.911, 0.179)
C2: at (-2.043, -3.171, 2.154)
O3: at (-3.710, -2.260, 3.079)
C4: at (0.796, -2.224, 2.702)
C5: at (2.054, -1.636, 0.290)
O6: at (2.641, -3.141, -1.380)
C7: at (2.544, 1.244, 0.141)
C8: at (0.094, 2.694, -0.100)
C9: at (-0.032, 4.879, -1.547)
C10: at (-1.343, 2.678, -2.479)
H11: at (-0.740, -5.280, -0.984)
H12: at (-3.712, -5.267, -0.445)
H13: at (0.818, -0.945, 4.266)
H14: at (1.708, -4.279, 3.286)
H15: at (3.729, 1.713, 1.501)
H16: at (3.784, 1.810, -1.615)
H17: at (-0.979, 2.730, 1.530)
H18: at (1.719, 5.353, -2.889)
H19: at (-1.134, 6.460, -0.951)
H20: at (-3.556, 2.308, -2.375)
H21: at (-0.584, 1.442, -4.098)

Relaxed:
N1: at (-2.266, -4.896, 0.195)
C2: at (-1.973, -3.114, 2.011)
O3: at (-3.718, -2.149, 3.149)
C4: at (0.774, -2.452, 2.588)
C5: at (2.160, -1.592, 0.229)
O6: at (2.671, -3.092, -1.432)
C7: at (2.683, 1.194, -0.011)
C8: at (0.197, 2.604, -0.069)
C9: at (-0.041, 4.928, -1.677)
C10: at (-1.336, 2.521, -2.460)
H11: at (-0.790, -5.334, -0.922)
H12: at (-4.030, -5.254, -0.401)
H13: at (0.762, -1.015, 4.050)
H14: at (1.716, -4.148, 3.282)
H15: at (3.827, 1.825, 1.588)
H16: at (3.737, 1.505, -1.752)
H17: at (-0.871, 2.591, 1.674)
H18: at (1.604, 5.507, -2.737)
H19: at (-1.199, 6.455, -0.980)
H20: at (-3.364, 2.423, -2.288)
H21: at (-0.545, 1.493, -4.036)

# C=CCCOCOCCC

0.0732 hartree higher:
C1: at (4.388, -7.662, 2.282)
C2: at (4.070, -5.540, 0.993)
C3: at (3.106, -3.078, 2.412)
C4: at (0.501, -2.481, 1.599)
O5: at (0.082, -0.128, 2.734)
C6: at (-2.248, 0.794, 2.031)
O7: at (-2.511, 1.852, -0.387)
C8: at (-0.849, 3.773, -0.850)
C9: at (-1.349, 4.601, -3.573)
C10: at (-3.999, 5.486, -4.186)
H11: at (5.009, -9.561, 1.172)
H12: at (4.377, -7.929, 4.252)
H13: at (4.037, -5.522, -0.982)
H14: at (3.157, -3.647, 4.319)
H15: at (4.427, -1.745, 1.965)
H16: at (0.525, -1.993, -0.500)
H17: at (-0.919, -3.703, 2.040)
H18: at (-3.865, -0.555, 2.295)
H19: at (-2.720, 2.448, 3.516)
H20: at (-1.589, 5.300, 0.555)
H21: at (1.128, 3.397, -0.388)
H22: at (0.071, 6.360, -4.128)
H23: at (-0.636, 3.162, -4.704)
H24: at (-4.444, 7.089, -3.040)
H25: at (-4.146, 5.917, -6.075)
H26: at (-5.242, 3.826, -3.967)

Relaxed:
C1: at (4.358, -7.830, 2.269)
C2: at (3.917, -5.646, 1.100)
C3: at (3.139, -3.264, 2.410)
C4: at (0.555, -2.394, 1.539)
O5: at (-0.022, -0.100, 2.802)
C6: at (-2.382, 0.871, 2.121)
O7: at (-2.489, 1.714, -0.375)
C8: at (-0.947, 3.873, -0.803)
C9: at (-1.225, 4.660, -3.533)
C10: at (-3.909, 5.446, -4.197)
H11: at (4.898, -9.505, 1.233)
H12: at (4.199, -7.989, 4.301)
H13: at (4.097, -5.556, -0.942)
H14: at (3.114, -3.551, 4.451)
H15: at (4.489, -1.754, 2.010)
H16: at (0.534, -2.104, -0.507)
H17: at (-0.880, -3.819, 1.994)
H18: at (-3.845, -0.578, 2.286)
H19: at (-2.736, 2.424, 3.435)
H20: at (-1.559, 5.400, 0.458)
H21: at (1.018, 3.427, -0.356)
H22: at (0.080, 6.221, -3.877)
H23: at (-0.622, 3.096, -4.734)
H24: at (-4.525, 7.010, -3.005)
H25: at (-4.042, 6.057, -6.158)
H26: at (-5.216, 3.883, -3.916)

# C=C(C)[C@H]1N[C@H]1c1ccc(C#N)cc1

0.0204 hartree higher:
C1: at (4.835, 2.062, 3.886)
C2: at (3.828, 1.386, 1.669)
C3: at (3.927, -1.282, 0.724)
C4: at (2.619, 3.372, 0.097)
N5: at (2.405, 2.973, -2.650)
C6: at (0.092, 3.151, -1.157)
C7: at (-1.539, 0.868, -1.009)
C8: at (-3.186, 0.577, 1.030)
C9: at (-4.745, -1.521, 1.195)
C10: at (-4.670, -3.352, -0.705)
C11: at (-6.279, -5.527, -0.546)
N12: at (-7.579, -7.283, -0.422)
C13: at (-3.037, -3.068, -2.757)
C14: at (-1.481, -0.963, -2.897)
H15: at (4.778, 4.002, 4.533)
H16: at (5.921, 0.417, 5.342)
H17: at (4.610, -1.332, -1.217)
H18: at (2.060, -2.152, 0.734)
H19: at (5.172, -2.404, 1.913)
H20: at (3.073, 5.274, 0.704)
H21: at (2.738, 4.607, -3.588)
H22: at (-0.952, 4.913, -1.245)
H23: at (-3.227, 1.992, 2.504)
H24: at (-6.011, -1.759, 2.779)
H25: at (-2.994, -4.495, -4.216)
H26: at (-0.178, -0.733, -4.452)

Relaxed:
C1: at (4.835, 2.062, 3.886)
C2: at (3.828, 1.386, 1.669)
C3: at (3.927, -1.282, 0.724)
C4: at (2.619, 3.372, 0.097)
N5: at (2.405, 2.973, -2.650)
C6: at (0.092, 3.151, -1.157)
C7: at (-1.539, 0.868, -1.009)
C8: at (-3.186, 0.577, 1.030)
C9: at (-4.745, -1.521, 1.195)
C10: at (-4.670, -3.352, -0.705)
C11: at (-6.279, -5.527, -0.546)
N12: at (-7.579, -7.283, -0.422)
C13: at (-3.037, -3.068, -2.757)
C14: at (-1.481, -0.963, -2.897)
H15: at (4.778, 4.002, 4.533)
H16: at (5.741, 0.692, 5.099)
H17: at (4.610, -1.332, -1.217)
H18: at (2.060, -2.152, 0.734)
H19: at (5.172, -2.404, 1.913)
H20: at (3.073, 5.274, 0.704)
H21: at (2.738, 4.607, -3.588)
H22: at (-0.952, 4.913, -1.245)
H23: at (-3.227, 1.992, 2.504)
H24: at (-6.011, -1.759, 2.779)
H25: at (-2.994, -4.495, -4.216)
H26: at (-0.178, -0.733, -4.452)